Heats of reaction (computed, gas phase, 298.15 K, ±4 kJ/mol):

reaction,type,heat of reaction (kJ/mol)
CC(=O)O + NCOC(=O)c1cccc(F)c1 = CC(=O)NCOC(=O)c1cccc(F)c1 + O,reverse of the hydrolysis of the C(=O)-N bond,-18
CC + CC(=O)NCOC(=O)c1cccc(NC=O)c1 = CC(=O)NCOC(=O)c1cccc(NC(C)=O)c1 + C,reverse of the exchange of groups with methane,-36
CC(=O)NCOC(=O)c1cc(OC(C)=O)cc([N+](=O)[O-])c1 + O = CC(=O)NCOC(=O)c1cccc(OC(C)=O)c1 + O[N+](=O)[O-],reverse of the nitration of the aromatic ring with nitric acid,119
CC(=O)NCOC(=O)c1cc([N+](=O)[O-])cc([N+](=O)[O-])c1 + O = CC(=O)NCOC(=O)c1cccc([N+](=O)[O-])c1 + O[N+](=O)[O-],reverse of the nitration of the aromatic ring with nitric acid,110
O=C(CCl)Nc1cccc(C(=O)OCBr)c1 + Cl = CC(=O)Nc1cccc(C(=O)OCBr)c1 + ClCl,reverse of the chlorination of a saturated carbon,117
CC(=O)Nc1cccc(C(=O)O)c1 + N#CCO = CC(=O)Nc1cccc(C(=O)OCC#N)c1 + O,reverse of the hydrolysis of the C(=O)-O bond,-10
CC(=O)Nc1cccc(C(=O)OCC(=O)O)c1Cl + Cl = CC(=O)Nc1cccc(C(=O)OCC(=O)O)c1 + ClCl,reverse of the chlorination of the aromatic ring,103
CCOC(=O)c1cccc(NC(C)=O)c1 + NC=O = CC(=O)Nc1cccc(C(=O)OCC(N)=O)c1 + C,reverse of the exchange of groups with methane,-29